Computed tautomeric equilibria (gas phase, 298.15 K, ±0.3 to 0.9 kcal/mol):

| tautomer A | tautomer B | ΔH (A to B) (kcal/mol) | ΔG (A to B) (kcal/mol) |
| --- | --- | --- | --- |
| Cc1ccc(C=C(O)C=CO)cc1 | Cc1ccc(CC(=O)C=CO)cc1 | -12.3 | -12.2 |
| Cc1ccc(C=C(O)CC=O)cc1 | Cc1ccc(CC(=O)C=CO)cc1 | -10.8 | -10.1 |
| Cc1ccc(CC(=O)CC=O)cc1 | Cc1ccc(CC(=O)C=CO)cc1 | -3.9 | -2.6 |
| Cc1ccc(CC(O)=CC=O)cc1 | Cc1ccc(CC(=O)C=CO)cc1 | 0.1 | 0.0 |
| C=C(O)NCOS(=O)(=O)OC | COS(=O)(=O)OCNC(C)=O | -25.4 | -25.7 |
| COS(=O)(=O)OCN=C(C)O | COS(=O)(=O)OCNC(C)=O | -14.8 | -15.0 |
| O=S(=O)(Nc1ccccc1)C1SCCCCc2nc[nH]c21 | O=S(=O)(Nc1ccccc1)C1SCCCCc2[nH]cnc21 | -1.9 | -1.6 |
| CC(O)=NC(CC(C)C)=C(O)NCCl | CC(=O)NC(CC(C)C)C(=O)NCCl | -32.4 | -32.5 |
| C=C(O)NC(CC(C)C)C(O)=NCCl | CC(=O)NC(CC(C)C)C(=O)NCCl | -40.2 | -40.2 |
| C=C(O)NC(CC(C)C)C(=O)NCCl | CC(=O)NC(CC(C)C)C(=O)NCCl | -24.0 | -24.1 |
| CC(=O)NC(CC(C)C)=C(O)NCCl | CC(=O)NC(CC(C)C)C(=O)NCCl | -18.6 | -18.8 |
| C=c1ccc(=CO)o1 | Cc1ccc(C=O)o1 | -18.6 | -19.2 |
| C=C1C=CC(C=O)O1 | Cc1ccc(C=O)o1 | -19.7 | -19.7 |
| CCC(C)(CC(N)=O)c1ccnn1CN=C1C=CC=C(O)C1 | CCC(C)(CC(N)=O)c1ccnn1CNc1cccc(O)c1 | -24.6 | -24.3 |
| CCC(C)(C=C(N)O)c1ccnn1CN=C1C=CCC(O)=C1 | CCC(C)(CC(N)=O)c1ccnn1CNc1cccc(O)c1 | -43.0 | -43.2 |
| CCC(C)(CC(N)=O)c1ccnn1CN=C1C=C(O)C=CC1 | CCC(C)(CC(N)=O)c1ccnn1CNc1cccc(O)c1 | -25.1 | -24.3 |
| CCC(C)(C=C(N)O)c1ccnn1CN=C1C=CC=C(O)C1 | CCC(C)(CC(N)=O)c1ccnn1CNc1cccc(O)c1 | -48.0 | -47.1 |
| OC(=Cc1ccc(Cl)cc1)Oc1ccccc1 | O=C(Cc1ccc(Cl)cc1)Oc1ccccc1 | -20.2 | -20.3 |
| C=C(O)OCCCCCF | CC(=O)OCCCCCF | -25.6 | -26.2 |
| S=c1[nH]c(Cl)co1 | Sc1nc(Cl)co1 | -0.3 | -0.6 |
| Cc1csc(=N)[nH]1 | Cc1csc(N)n1 | -11.5 | -11.3 |
| CSC=C(O)c1cccc(C2CC2)c1 | CSCC(=O)c1cccc(C2CC2)c1 | -7.5 | -7.3 |
| CN(C)CCC=C(O)N=[N+]=[N-] | CN(C)CCCC(=O)N=[N+]=[N-] | -13.5 | -13.8 |